**Geometry and vibrations of O=Cc1cc(C(=O)CC(=O)c2ccccc2)[nH]n1, C13H10N2O3, calculated (gas phase, Å, at the energy minimum)**

28
C13H10N2O3
N 2.1337 0.9677 1.0223
O 1.4027 -0.0794 -1.5300
C -1.4975 -2.7321 -2.9565
H 4.3042 0.8431 4.2191
O -1.4006 1.5220 1.2769
H -3.5812 -3.2404 -2.8529
O 2.7416 1.2248 5.4445
H -2.4461 0.3090 -0.7601
C -3.1543 -1.4442 -1.7637
H 0.3347 1.5188 3.6660
C 1.0813 1.3092 2.9226
H -4.1755 -1.3012 -1.4415
C -2.1773 -0.5299 -1.3870
H 0.6627 2.2329 -0.9822
H 2.3310 0.7404 0.0544
C -0.8542 -0.7232 -1.7904
H 0.5148 -1.9703 -2.8610
C -0.5165 -1.8340 -2.5696
H -1.2388 -3.5845 -3.5677
C -0.3114 1.4281 0.7537
C -2.8173 -2.5374 -2.5530
C -0.1481 1.5409 -0.7581
C 3.2301 1.0448 4.3522
C 2.4530 1.0754 3.1077
C 0.9043 1.2297 1.5561
H -1.0806 1.9277 -1.1568
N 3.0795 0.8554 1.9417
C 0.2255 0.2066 -1.3868

Harmonic vibrations (cm^-1): 18, 48, 61, 64, 112, 134, 143, 149, 162, 206, 246, 304, 338, 399, 408, 421, 476, 484, 521, 562, 606, 622, 634, 668, 683, 702, 732, 769, 778, 782, 852, 868, 874, 954, 960, 994, 1003, 1009, 1016, 1016, 1018, 1033, 1051, 1087, 1109, 1153, 1178, 1204, 1226, 1236, 1269, 1310, 1325, 1337, 1361, 1373, 1440, 1482, 1486, 1488, 1506, 1532, 1592, 1628, 1648, 1712, 1743, 1759, 2977, 3080, 3157, 3187, 3195, 3202, 3210, 3215, 3288, 3515
Zero-point energy: 5.709 eV
Entropy at 298.15 K (vibrations below 60 cm^-1 counted as 60): 521.1 J/(mol K)
Rotational constants (GHz): 1.038, 0.192, 0.182